Proton affinities (computed, gas phase, 298.15 K, ±2 kJ/mol)

OCCOCCc1cc(C(F)(F)F)ccn1

ion formed: atom | proton affinity (kJ/mol)
OCCOCCc1cc(C(F)(F)F)cc[nH+]1: N | 972

OCCOCc1cscn1

OCCOCc1csc[nH+]1: N | 958
OCC[OH+]Cc1cscn1: O | 871

OCCON=C(NO)c1nnns1

OCCO[NH+]=C(NO)c1nnns1: N | 904
OCCON=C(NO)c1[nH+]nns1: N | 889
OCCON=C(NO)c1n[nH+]ns1: N | 850
OCCON=C(NO)c1nn[nH+]s1: N | 846

OCCOc1cc[nH]c1

OCC[OH+]c1cc[nH]c1: O | 840
[OH2+]CCOc1cc[nH]c1: O | 814

OCCOc1cnno1

OCCOc1c[nH+]no1: N | 848
OCCOc1cn[nH+]o1: N | 832

OCCOc1ncnc2ncccc12

OCCOc1nc[nH+]c2ncccc12: N | 960
OCCOc1ncnc2[nH+]cccc12: N | 951
OCCOc1[nH+]cnc2ncccc12: N | 932
OCC[OH+]c1ncnc2ncccc12: O | 770

OCCOc1nnn[nH]1

OCCOc1[nH]nn[nH+]1: N | 902
OCCOc1n[nH+]n[nH]1: N | 891
OCCOc1nn[nH+][nH]1: N | 839

OCCSc1cscn1

OCCSc1csc[nH+]1: N | 947
OCC[SH+]c1cscn1: S | 845

OCCc1c(OCC2CC2)oc(OC(F)(F)F)c1Br

[OH2+]CCc1c(OCC2CC2)oc(OC(F)(F)F)c1Br: O | 857
OCCc1c(OCC2CC2)oc([OH+]C(F)(F)F)c1Br: O | 681

OCCc1c[nH]c2c1SCC2

OCCc1c[nH]c2c1[SH+]CC2: S | 872
[OH2+]CCc1c[nH]c2c1SCC2: O | 864